# Geometry (calculated, isolated molecules, Å, at the energy minimum)

52
C14H31Cl2NO2Si2
N -3.361 -1.620 -4.278
H 3.948 -1.373 3.343
C -0.585 0.383 -0.381
H -3.499 -2.757 -2.452
H 2.010 -0.763 -2.406
H -3.277 -0.955 1.626
H 1.026 3.095 -1.040
C 0.742 1.002 3.250
H 0.296 1.779 2.626
H 1.896 -1.295 0.831
H 2.993 0.699 -2.263
Cl -0.005 -2.272 -1.048
O -2.151 0.876 -3.731
H 0.901 1.432 4.241
H -3.647 -0.277 -2.032
C -2.290 -0.770 2.041
C -1.223 -1.498 1.233
C -1.662 0.172 -2.618
H -0.855 0.906 0.540
C 3.615 1.788 2.636
H 3.780 2.104 3.667
H -2.275 -1.128 3.070
H -0.748 -0.376 -2.880
H -0.236 -1.365 1.675
H 1.069 2.864 0.705
C 1.976 0.305 -2.198
H -3.244 -2.360 -4.955
H 2.556 2.785 -0.237
C -1.153 -1.038 -0.217
H 3.277 2.658 2.073
C -2.853 -2.041 -2.965
Si 1.304 0.675 -0.493
C 2.975 -1.002 3.671
C -2.694 -0.811 -2.083
H -0.629 1.907 -1.956
H 2.278 -1.842 3.654
O -2.416 -1.220 -0.739
H 1.391 0.790 -2.981
C -1.267 1.139 -1.526
H -1.881 -2.512 -3.105
H 4.579 1.478 2.227
C 2.253 -0.261 0.816
H -2.132 0.308 2.063
Cl -2.703 2.062 -0.937
H 3.287 -0.320 0.453
H 0.013 0.199 3.357
H -4.353 -1.426 -4.225
C 1.496 2.523 -0.239
H 3.076 -0.673 4.707
H -2.539 0.203 -4.313
H -1.434 -2.566 1.223
Si 2.377 0.388 2.573

Structure: CC[C@@]1(Cl)O[C@H](CN)[C@@H](O)[C@@H](Cl)[C@@H]1[Si](C)(C)C[Si](C)(C)C

14
C5H4BrNO3
N 2.632 -0.150 0.727
H 3.629 -0.222 0.659
C -1.753 0.097 -0.432
C 1.909 -0.218 -0.417
O -0.041 0.133 1.014
C 0.452 -0.068 -0.247
C -0.547 -0.097 -1.165
Br -2.428 0.508 2.372
O -2.987 0.134 -0.976
H -3.633 0.259 -0.274
C -1.388 0.231 0.871
O 2.391 -0.397 -1.519
H 2.196 0.032 1.611
H -0.432 -0.241 -2.224

Structure: NC(=O)c1cc(O)c(Br)o1

22
C7H12O3
H -0.438 -1.980 1.768
O -1.934 3.040 -0.954
H 0.722 -0.772 2.330
H 1.302 0.802 -0.995
H -0.522 -0.851 -1.797
C 0.355 -0.743 0.192
O -0.675 2.163 1.154
H -1.688 -0.480 -0.525
H -1.982 3.139 0.012
H 1.591 0.940 0.759
O -0.559 1.884 -2.284
C 1.533 -1.664 -0.110
C -0.250 1.714 0.109
H -0.918 -0.287 1.901
C -0.920 2.210 -1.188
H 1.248 -2.705 0.047
C -0.098 -0.953 1.634
C 0.850 0.712 -0.008
H -1.061 -2.114 -0.681
H 2.379 -1.443 0.543
H 1.861 -1.553 -1.144
C -0.794 -1.060 -0.763

Structure: CC(C)(C)CC(=O)C(=O)O

29
C8H12N4O4S
N -0.836 5.108 2.094
H 0.897 -3.118 -1.250
C 0.391 0.320 0.836
C -0.187 -1.834 0.102
O -0.595 0.423 -0.175
N 0.111 3.157 2.384
C 0.897 -1.151 0.917
H -0.211 -4.008 -0.210
N 1.037 2.888 0.200
S 1.765 1.397 0.416
C -1.644 -1.343 -1.695
H -1.811 -0.885 -2.667
H 0.980 -1.473 1.951
H -2.064 -3.493 -1.613
H -0.002 0.709 1.774
O 2.242 1.092 -0.892
C -1.215 -2.842 -1.807
O -0.186 4.714 0.853
H -2.551 -1.237 -1.101
C 0.337 3.545 1.159
H -0.863 -3.070 -2.811
O 2.629 1.474 1.539
C -0.076 -3.079 -0.759
H 0.877 3.144 -0.762
C -0.470 -0.781 -0.936
H 1.870 -1.255 0.437
H 0.395 -0.684 -1.604
N -0.624 4.192 2.905
H -1.090 -1.910 0.716

Structure: O=S(=O)(Nc1nnno1)[C@@H]1C[C@@H]2CCC[C@H]2O1